Relaxed molecules, calculated positions (nm). Atoms in the order of the SMILES, hydrogens last

## CC(=O)O[C@@H]1C[C@H]1C(N)=O

Bonds of each atom but hydrogen, with their lengths:
C1: C2 0.1497, H11 0.1088, H12 0.1088, H13 0.1084
C2: C1 0.1497, O3 0.1205, O4 0.1351
O3: C2 0.1205
O4: C2 0.1351, C5 0.1411
C5: O4 0.1411, C6 0.1484, C7 0.1498, H14 0.1081
C6: C5 0.1484, C7 0.1504, H15 0.1079, H16 0.1079
C7: C5 0.1498, C6 0.1504, C8 0.1493, H17 0.1079
C8: C7 0.1493, N9 0.1365, O10 0.1216
N9: C8 0.1365, H18 0.1005, H19 0.1005
O10: C8 0.1216

Double bonds: C2=O3, C8=O10

Angles: C1–C2–O3 126°, C1–C2–O4 111°, O3–C2–O4 124°, C2–O4–C5 115°, O4–C5–C6 117°, O4–C5–C7 118°, C6–C5–C7 61°, C5–C6–C7 60°, C5–C7–C6 59°, C5–C7–C8 115°, C6–C7–C8 120°, C7–C8–N9 113°, C7–C8–O10 123°, N9–C8–O10 124°

atom x y z
C1 -0.2606 -0.1849 0.0229
C2 -0.1524 -0.0826 0.0385
O3 -0.0996 -0.0515 0.1423
O4 -0.1193 -0.0292 -0.0811
C5 -0.0191 0.0700 -0.0761
C6 0.0833 0.0683 -0.1835
C7 0.1205 0.0260 -0.0441
C8 0.1980 0.1190 0.0433
N9 0.2075 0.0761 0.1725
O10 0.2464 0.2231 0.0032
H11 -0.3465 -0.1401 -0.0267
H12 -0.2248 -0.2661 -0.0401
H13 -0.2887 -0.2229 0.1204
H14 -0.0533 0.1644 -0.0361
H15 0.0756 -0.0096 -0.2577
H16 0.1217 0.1637 -0.2163
H17 0.1321 -0.0795 -0.0246
H18 0.2425 0.1433 0.2385
H19 0.1366 0.0126 0.2049

## COC(=O)CC(=O)CC=[N+]=[N-]

Bonds of each atom but hydrogen, with their lengths:
C1: O2 0.1436, H12 0.1086, H13 0.1084, H14 0.1086
O2: C1 0.1436, C3 0.1337
C3: O2 0.1337, O4 0.1207, C5 0.1506
O4: C3 0.1207
C5: C3 0.1506, C6 0.1519, H15 0.1090, H16 0.1089
C6: C5 0.1519, O7 0.1208, C8 0.1523
O7: C6 0.1208
C8: C6 0.1523, C9 0.1496, H17 0.1088, H18 0.1091
C9: C8 0.1496, N10 0.1298, H19 0.1077
N10: C9 0.1298, N11 0.1140
N11: N10 0.1140

Double bonds: C3=O4, C6=O7, C9=N10, N10=N11

Angles: C1–O2–C3 114°, O2–C3–O4 124°, O2–C3–C5 112°, O4–C3–C5 124°, C3–C5–C6 113°, C5–C6–O7 121°, C5–C6–C8 118°, O7–C6–C8 121°, C6–C8–C9 114°, C8–C9–N10 120°, C9–N10–N11 179°

atom x y z
C1 0.1405 -0.1699 0.1880
O2 0.1318 -0.1332 0.0494
C3 0.1018 -0.0047 0.0280
O4 0.0822 0.0754 0.1161
C5 0.0986 0.0280 -0.1190
C6 0.0037 0.1415 -0.1533
O7 0.0348 0.2255 -0.2344
C8 -0.1326 0.1444 -0.0855
C9 -0.1934 0.0093 -0.0644
N10 -0.2040 -0.0399 0.0552
N11 -0.2114 -0.0822 0.1608
H12 0.2174 -0.1114 0.2376
H13 0.1663 -0.2752 0.1881
H14 0.0449 -0.1534 0.2369
H15 0.0702 -0.0610 -0.1751
H16 0.1985 0.0573 -0.1508
H17 -0.1968 0.2081 -0.1460
H18 -0.1181 0.1931 0.0110
H19 -0.2344 -0.0518 -0.1430

## COC(=O)CC(=O)[Si](C)(C)C

Bonds of each atom but hydrogen, with their lengths:
C1: O2 0.1434, H12 0.1082, H13 0.1087, H14 0.1088
O2: C1 0.1434, C3 0.1336
C3: O2 0.1336, O4 0.1207, C5 0.1506
O4: C3 0.1207
C5: C3 0.1506, C6 0.1523, H15 0.1093, H16 0.1089
C6: C5 0.1523, O7 0.1221, Si8 0.1927
O7: C6 0.1221
Si8: C6 0.1927, C9 0.1867, C10 0.1858, C11 0.1865
C9: Si8 0.1867, H17 0.1090, H18 0.1092, H19 0.1091
C10: Si8 0.1858, H20 0.1091, H21 0.1087, H22 0.1091
C11: Si8 0.1865, H23 0.1089, H24 0.1091, H25 0.1091

Double bonds: C3=O4, C6=O7

Angles: C1–O2–C3 115°, O2–C3–O4 124°, O2–C3–C5 112°, O4–C3–C5 125°, C3–C5–C6 111°, C5–C6–O7 119°, C5–C6–Si8 124°, O7–C6–Si8 118°, C6–Si8–C9 111°, C6–Si8–C10 107°, C6–Si8–C11 105°, C9–Si8–C10 112°, C9–Si8–C11 110°, C10–Si8–C11 111°

atom x y z
C1 0.2592 -0.1677 -0.2651
O2 0.1227 -0.1239 -0.2678
C3 0.0882 -0.0438 -0.1666
O4 0.1638 -0.0108 -0.0785
C5 -0.0557 -0.0007 -0.1768
C6 -0.0921 0.0980 -0.0667
O7 -0.1332 0.2086 -0.0982
Si8 -0.0797 0.0575 0.1213
C9 -0.0494 -0.1246 0.1491
C10 0.0560 0.1629 0.1921
C11 -0.2454 0.1070 0.1910
H12 0.2704 -0.2334 -0.3504
H13 0.3261 -0.0824 -0.2730
H14 0.2800 -0.2208 -0.1725
H15 -0.1181 -0.0901 -0.1687
H16 -0.0738 0.0442 -0.2743
H17 0.0485 -0.1547 0.1119
H18 -0.0529 -0.1469 0.2559
H19 -0.1254 -0.1861 0.1007
H20 0.0380 0.2679 0.1686
H21 0.1524 0.1344 0.1507
H22 0.0600 0.1528 0.3007
H23 -0.2666 0.2111 0.1671
H24 -0.2466 0.0957 0.2995
H25 -0.3260 0.0459 0.1501

## C=CC/C=C/[C@@H]1CO1

Bonds of each atom but hydrogen, with their lengths:
C1: C2 0.1332, H9 0.1082, H10 0.1080
C2: C1 0.1332, C3 0.1501, H11 0.1084
C3: C2 0.1501, C4 0.1500, H12 0.1092, H13 0.1092
C4: C3 0.1500, C5 0.1334, H14 0.1084
C5: C4 0.1334, C6 0.1480, H15 0.1085
C6: C5 0.1480, C7 0.1467, O8 0.1425, H16 0.1085
C7: C6 0.1467, O8 0.1428, H17 0.1084, H18 0.1083
O8: C6 0.1425, C7 0.1428

Double bonds: C1=C2, C4=C5

Angles: C1–C2–C3 125°, C2–C3–C4 112°, C3–C4–C5 124°, C4–C5–C6 124°, C5–C6–C7 122°, C5–C6–O8 117°, C7–C6–O8 59°, C6–C7–O8 59°, C6–O8–C7 62°

atom x y z
C1 0.2881 0.0341 0.1781
C2 0.1870 0.0797 0.1043
C3 0.1563 0.0341 -0.0354
C4 0.0219 -0.0320 -0.0436
C5 -0.0801 0.0150 -0.1155
C6 -0.2131 -0.0496 -0.1208
C7 -0.3032 -0.0501 -0.0050
O8 -0.2309 -0.1674 -0.0426
H9 0.3564 -0.0404 0.1395
H10 0.3049 0.0699 0.2786
H11 0.1197 0.1537 0.1462
H12 0.1585 0.1196 -0.1033
H13 0.2340 -0.0356 -0.0676
H14 0.0073 -0.1226 0.0141
H15 -0.0683 0.1050 -0.1750
H16 -0.2592 -0.0548 -0.2189
H17 -0.2690 -0.0033 0.0866
H18 -0.4103 -0.0556 -0.0198